**Enthalpies of homolysis, computed (gas phase, 298.15 K, machine-learned potential, ±0.5 kcal/mol)**

CC(=O)Nc1ccc(Cl)cn1:

bond	radicals formed	enthalpy of homolysis (kcal/mol)
C-C	[CH3] + O=[C]Nc1ccc(Cl)cn1	89.0
C-N	C[C]=O + [NH]c1ccc(Cl)cn1	86.7
C-N	CC([NH])=O + Clc1cc[c]nc1	111.5
C-Cl	CC(=O)Nc1cc[c]cn1 + [Cl]	97.3
C-H	[CH2]C(=O)Nc1ccc(Cl)cn1 + [H]	98.0
N-H	CC(=O)[N]c1ccc(Cl)cn1 + [H]	101.8
C-H	CC(=O)Nc1[c]cc(Cl)cn1 + [H]	114.2
C-H	CC(=O)Nc1c[c]c(Cl)cn1 + [H]	114.2
C-H	CC(=O)Nc1ccc(Cl)[c]n1 + [H]	109.3

CC(=O)Nc1ccc(F)cn1:

bond	radicals formed	enthalpy of homolysis (kcal/mol)
C-C	[CH3] + O=[C]Nc1ccc(F)cn1	88.9
C-N	C[C]=O + [NH]c1ccc(F)cn1	86.6
C-N	CC([NH])=O + Fc1cc[c]nc1	111.2
C-F	CC(=O)Nc1cc[c]cn1 + [F]	125.7
C-H	[CH2]C(=O)Nc1ccc(F)cn1 + [H]	98.0
N-H	CC(=O)[N]c1ccc(F)cn1 + [H]	103.8
C-H	CC(=O)Nc1[c]cc(F)cn1 + [H]	114.2
C-H	CC(=O)Nc1c[c]c(F)cn1 + [H]	114.9
C-H	CC(=O)Nc1ccc(F)[c]n1 + [H]	109.1

CC(=O)Nc1ccc(F)nc1:

bond	radicals formed	enthalpy of homolysis (kcal/mol)
C-C	[CH3] + O=[C]Nc1ccc(F)nc1	88.8
C-N	C[C]=O + [NH]c1ccc(F)nc1	83.1
C-N	CC([NH])=O + Fc1cc[c]cn1	110.6
C-F	CC(=O)Nc1cc[c]nc1 + [F]	126.6
C-H	[CH2]C(=O)Nc1ccc(F)nc1 + [H]	98.0
N-H	CC(=O)[N]c1ccc(F)nc1 + [H]	96.6
C-H	CC(=O)Nc1[c]cc(F)nc1 + [H]	113.6
C-H	CC(=O)Nc1c[c]c(F)nc1 + [H]	114.9
C-H	CC(=O)Nc1[c]nc(F)cc1 + [H]	107.6

CC(=O)Nc1ccc(N(C)C)nc1:

bond	radicals formed	enthalpy of homolysis (kcal/mol)
C-C	[CH3] + CN(C)c1ccc(N[C]=O)cn1	87.9
C-N	C[C]=O + CN(C)c1ccc([NH])cn1	79.0
C-N	CC([NH])=O + CN(C)c1cc[c]cn1	110.1
C-N	CC(=O)Nc1cc[c]nc1 + C[N]C	95.9
C-N	C[N]c1ccc(NC(C)=O)cn1 + [CH3]	71.4
C-H	[CH2]C(=O)Nc1ccc(N(C)C)nc1 + [H]	97.6
N-H	CC(=O)[N]c1ccc(N(C)C)nc1 + [H]	90.5
C-H	CC(=O)Nc1[c]cc(N(C)C)nc1 + [H]	112.8
C-H	CC(=O)Nc1c[c]c(N(C)C)nc1 + [H]	111.0
C-H	[CH2]N(C)c1ccc(NC(C)=O)cn1 + [H]	90.5
C-H	CC(=O)Nc1[c]nc(N(C)C)cc1 + [H]	105.3

CC(=O)Nc1ccc(N)cn1:

bond	radicals formed	enthalpy of homolysis (kcal/mol)
C-C	[CH3] + Nc1ccc(N[C]=O)nc1	88.3
C-N	C[C]=O + [NH]c1ccc(N)cn1	83.0
C-N	CC([NH])=O + Nc1cc[c]nc1	110.8
C-N	CC(=O)Nc1cc[c]cn1 + [NH2]	104.2
C-H	[CH2]C(=O)Nc1ccc(N)cn1 + [H]	97.8
N-H	CC(=O)[N]c1ccc(N)cn1 + [H]	99.0
C-H	CC(=O)Nc1[c]cc(N)cn1 + [H]	114.0
C-H	CC(=O)Nc1c[c]c(N)cn1 + [H]	112.9
N-H	CC(=O)Nc1ccc([NH])cn1 + [H]	88.9
C-H	CC(=O)Nc1ccc(N)[c]n1 + [H]	107.4

CC(=O)Nc1ccc(N)nc1:

bond	radicals formed	enthalpy of homolysis (kcal/mol)
C-C	[CH3] + Nc1ccc(N[C]=O)cn1	88.1
C-N	C[C]=O + [NH]c1ccc(N)nc1	79.7
C-N	CC([NH])=O + Nc1cc[c]cn1	110.0
C-N	CC(=O)Nc1cc[c]nc1 + [NH2]	104.9
C-H	[CH2]C(=O)Nc1ccc(N)nc1 + [H]	97.8
N-H	CC(=O)[N]c1ccc(N)nc1 + [H]	91.9
C-H	CC(=O)Nc1[c]cc(N)nc1 + [H]	113.1
C-H	CC(=O)Nc1c[c]c(N)nc1 + [H]	112.9
N-H	CC(=O)Nc1ccc([NH])nc1 + [H]	92.0
C-H	CC(=O)Nc1[c]nc(N)cc1 + [H]	106.4